Conformers (calculated, gas phase, atoms numbered as in the SMILES, hydrogens last, ±0.1 kcal/mol)

C=Cc1nnc(N(NC(=O)OC)C(F)(F)F)nc1Cl:

conformer: shape | ΔE (kcal/mol)
1: C1-C2-C3-N4 -4°; N5-C6-N7-N8 23°; C6-N7-N8-C9 54°; N7-N8-C9-O10 18°; N8-C9-O11-C12 -179° | 0.00
2: C1-C2-C3-N4 -2°; N5-C6-N7-N8 -156°; C6-N7-N8-C9 52°; N7-N8-C9-O10 16°; N8-C9-O11-C12 -179° | 0.47
3: C1-C2-C3-N4 0°; N5-C6-N7-N8 13°; C6-N7-N8-C9 58°; N7-N8-C9-O10 -162°; N8-C9-O11-C12 179° | 1.12

COCC(=O)Nc1cccc(N(C)C)c1:

1: C1-O2-C3-C4 -178°; O2-C3-C4-O5 -179°; C3-C4-N6-C7 -180°; C4-N6-C7-C8 180°; C10-C11-N12-C13 -165°; hydrogen bond N6-H···O2 2.04 Å | 0.00
2: C1-O2-C3-C4 -81°; O2-C3-C4-O5 163°; C3-C4-N6-C7 -179°; C4-N6-C7-C8 -180°; C10-C11-N12-C13 -163°; hydrogen bond N6-H···O2 2.14 Å | 0.43
3: C1-O2-C3-C4 -81°; O2-C3-C4-O5 163°; C3-C4-N6-C7 -180°; C4-N6-C7-C8 -179°; C10-C11-N12-C13 164°; hydrogen bond N6-H···O2 2.14 Å | 0.45
4: C1-O2-C3-C4 178°; O2-C3-C4-O5 180°; C3-C4-N6-C7 -179°; C4-N6-C7-C8 2°; C10-C11-N12-C13 -19°; hydrogen bond N6-H···O2 2.03 Å | 0.97

O=[N+]([O-])C/C(Br)=N/O:

1: O1-N2-C4-C5 155°; N2-C4-C5-Br6 -68°; C5-N7-O8-H11 180° | 0.00
2: O1-N2-C4-C5 116°; N2-C4-C5-Br6 78°; C5-N7-O8-H11 0° | 3.25